# Enthalpies of homolysis, computed (isolated molecules, 298.15 K, ±0.5 kcal/mol)

## Cc1ccc2nc(Cl)[nH]c2c1

bond	radicals formed	enthalpy of homolysis (kcal/mol)
C-C	methyl radical ([CH3]) + Clc1nc2cc[c]cc2[nH]1	103.4
C-Cl	Cc1ccc2n[c][nH]c2c1 + chlorine atom ([Cl])	98.6
C-H	[CH2]c1ccc2nc(Cl)[nH]c2c1 + hydrogen atom ([H])	89.1
C-H	Cc1[c]cc2nc(Cl)[nH]c2c1 + hydrogen atom ([H])	112.9
C-H	Cc1c[c]c2nc(Cl)[nH]c2c1 + hydrogen atom ([H])	114.5
N-H	Cc1ccc2c(c1)[N]C(Cl)=N2 + hydrogen atom ([H])	95.7
C-H	Cc1[c]c2[nH]c(Cl)nc2cc1 + hydrogen atom ([H])	113.7

## CSc1ncccc1C(N)=O

bond	radicals formed	enthalpy of homolysis (kcal/mol)
C-S	methyl radical ([CH3]) + NC(=O)c1cccnc1[S]	73.9
C-S	C[S] + NC(=O)c1[c]nccc1	80.6
C-C	CSc1[c]cccn1 + N[C]=O	99.9
C-N	CSc1ncccc1[C]=O + amino radical ([NH2])	97.9
C-H	[CH2]Sc1ncccc1C(N)=O + hydrogen atom ([H])	95.6
C-H	CSc1n[c]ccc1C(N)=O + hydrogen atom ([H])	107.7
C-H	CSc1nc[c]cc1C(N)=O + hydrogen atom ([H])	114.3
C-H	CSc1ncc[c]c1C(N)=O + hydrogen atom ([H])	111.6
N-H	CSc1ncccc1C([NH])=O + hydrogen atom ([H])	110.8